**Effects of one substituent (computed, gas phase, 298.15 K, ±0.02 eV)**

Bond dissociation enthalpy

substituent: molecule; product; bond dissociation enthalpy (eV)
H: O=C(O)c1ccncc1; O=C(O)c1c[c]ncc1 + [H]; 4.675
carboxy: O=C(O)c1ccncc1C(=O)O; O=C(O)c1c[c]ncc1C(=O)O + [H]; 4.684
formyl: O=Cc1cnccc1C(=O)O; O=Cc1cn[c]cc1C(=O)O + [H]; 4.687
ethyl: CCc1cnccc1C(=O)O; CCc1cn[c]cc1C(=O)O + [H]; 4.691
cyano: N#Cc1cnccc1C(=O)O; N#Cc1cn[c]cc1C(=O)O + [H]; 4.710
bromo: O=C(O)c1ccncc1Br; O=C(O)c1c[c]ncc1Br + [H]; 4.714
hydroxy: O=C(O)c1ccncc1O; O=C(O)c1c[c]ncc1O + [H]; 4.740
fluoro: O=C(O)c1ccncc1F; O=C(O)c1c[c]ncc1F + [H]; 4.741

bromo: C#CCC(C)(C)Br; C#CCC([CH2])(C)Br + [H]; 4.350
carbamoyl: C#CCC(C)(C)C(N)=O; C#CCC([CH2])(C)C(N)=O + [H]; 4.380
tert-butyl: C#CCC(C)(C)C(C)(C)C; C#CCC([CH2])(C)C(C)(C)C + [H]; 4.412
benzyl: C#CCC(C)(C)Cc1ccccc1; C#CCC([CH2])(C)Cc1ccccc1 + [H]; 4.442
methoxycarbonyl: C#CCC(C)(C)C(=O)OC; C#CCC([CH2])(C)C(=O)OC + [H]; 4.449
hydroxymethyl: C#CCC(C)(C)CO; C#CCC([CH2])(C)CO + [H]; 4.450
amino: C#CCC(C)(C)N; C#CCC([CH2])(C)N + [H]; 4.460
trifluoromethyl: C#CCC(C)(C)C(F)(F)F; C#CCC([CH2])(C)C(F)(F)F + [H]; 4.481

Deprotonation enthalpy

substituent: molecule; product; deprotonation enthalpy (eV)
nitro: O=C(O)N1CCC([N+](=O)[O-])CC1=O; O=C(O)N1CCC([N+](=O)[O-])[CH-]C1=O; 14.378
acetamido: CC(=O)NC1CCN(C(=O)O)C(=O)C1; CC(=O)NC1[CH-]C(=O)N(C(=O)O)CC1; 14.595
formyl: O=CC1CCN(C(=O)O)C(=O)C1; O=CC1[CH-]C(=O)N(C(=O)O)CC1; 14.645
acetyl: CC(=O)C1CCN(C(=O)O)C(=O)C1; CC(=O)C1[CH-]C(=O)N(C(=O)O)CC1; 14.754
carboxy: O=C(O)C1CCN(C(=O)O)C(=O)C1; O=C(O)C1[CH-]C(=O)N(C(=O)O)CC1; 14.781
methoxycarbonyl: COC(=O)C1CCN(C(=O)O)C(=O)C1; COC(=O)C1[CH-]C(=O)N(C(=O)O)CC1; 14.844
amino: NC1CCN(C(=O)O)C(=O)C1; NC1[CH-]C(=O)N(C(=O)O)CC1; 14.905
tert-butyl: CC(C)(C)C1CCN(C(=O)O)C(=O)C1; CC(C)(C)C1[CH-]C(=O)N(C(=O)O)CC1; 14.964